## Calculated electron affinities of radicals (gas phase, 298.15 K, ±0.5 kcal/mol)

| radical | anion | electron affinity (kcal/mol) |
| --- | --- | --- |
| [CH2]C(=O)Oc1cscn1 | [CH2-]C(=O)Oc1cscn1 | 51.9 |
| CC(=O)[CH]n1ccnn1 | CC(=O)[CH-]n1ccnn1 | 53.9 |
| [O]Cc1cccc(F)n1 | [O-]Cc1cccc(F)n1 | 54.2 |
| [CH2]C(=O)C(C=O)C=CC | [CH2-]C(=O)C(C=O)C=CC | 54.6 |
| [CH2]C(=O)CC(=O)CBr | [CH2-]C(=O)CC(=O)CBr | 57.8 |
| CC(=O)CC(=O)[CH]Br | CC(=O)CC(=O)[CH-]Br | 58.8 |
| [CH2]C(=O)Cn1ccnn1 | [CH2-]C(=O)Cn1ccnn1 | 59.4 |
| CC=C[C](C=O)C(C)=O | CC=C[C-](C=O)C(C)=O | 62.8 |
| CC(=O)[CH]C(=O)CBr | CC(=O)[CH-]C(=O)CBr | 71.5 |